Acidities, calculated (gas phase, 298.15 K, ±0.03 eV):

CC(=O)OCC(=O)C=CCCc1ccccc1:

{"ion_formed": "CC(=O)O[CH-]C(=O)C=CCCc1ccccc1", "atom": "C", "deprotonation_enthalpy_ev": 15.390}
{"ion_formed": "[CH2-]C(=O)OCC(=O)C=CCCc1ccccc1", "atom": "C", "deprotonation_enthalpy_ev": 15.611}

CC(=O)OCC(=O)C=CCF:

{"ion_formed": "CC(=O)O[CH-]C(=O)C=CCF", "atom": "C", "deprotonation_enthalpy_ev": 15.205}
{"ion_formed": "[CH2-]C(=O)OCC(=O)C=CCF", "atom": "C", "deprotonation_enthalpy_ev": 15.601}